Distorted molecules, computed positions (Å) and forces (eV/Å, ±0.009). Atoms in the order of the SMILES, hydrogens last

**CP(C)/C=C/[C@H](O)CF**

Energy above the relaxed shape: 1.136 eV

21
positions, forces
C -0.854 2.693 0.691 0.091 -0.727 -1.304
P -1.405 1.426 -0.551 0.878 1.282 -1.629
C -2.992 0.912 0.068 -0.097 1.645 3.184
C -0.377 0.069 -0.038 -0.018 -0.310 2.697
C 0.415 -0.632 -0.816 0.700 -0.549 -2.164
C 1.262 -1.782 -0.394 0.416 -2.479 -1.227
O 1.047 -2.107 0.941 -2.851 2.223 -0.201
C 2.766 -1.503 -0.600 -3.111 -0.470 -5.598
F 3.514 -2.546 -0.343 1.492 -2.416 1.360
H 0.185 2.928 0.452 -0.215 0.195 0.080
H -1.490 3.544 0.647 -0.303 0.889 -0.383
H -0.933 2.339 1.674 0.104 -0.758 1.527
H -3.719 1.733 0.137 0.241 -0.040 -0.604
H -3.423 0.096 -0.412 -0.540 -1.403 -0.820
H -2.815 0.721 1.153 -0.355 -0.552 -0.554
H -0.324 -0.196 1.061 -0.304 0.238 -1.123
H 0.476 -0.411 -1.904 -0.134 -0.110 0.771
H 1.005 -2.788 -1.025 0.441 2.385 0.880
H 1.737 -2.630 1.192 2.715 -2.276 1.243
H 3.024 -0.686 -0.096 1.305 3.204 2.510
H 2.937 -1.286 -1.716 -0.456 0.027 1.356

**O=C(O)[C@H](N[C@H]1CO1)[C@@H]1CO1**

Energy above the relaxed shape: 1.240 eV

20
positions, forces
O -0.232 1.916 2.028 2.463 -1.070 0.015
C 0.599 1.068 1.682 -6.208 -0.410 -3.457
O 1.676 0.692 2.202 3.139 1.275 3.814
C 0.278 0.097 0.465 0.826 4.775 -1.919
N -1.077 0.414 -0.003 0.041 -1.602 -1.979
C -1.234 0.185 -1.503 0.402 2.354 4.153
C -2.160 1.022 -2.209 0.976 0.146 -1.028
O -0.683 1.180 -2.317 -0.263 -0.176 -0.792
C 0.539 -1.277 0.730 -3.235 -2.151 1.736
C 1.740 -1.956 0.493 2.713 -1.670 0.220
O 0.670 -2.157 -0.413 -0.034 0.435 -0.204
H 1.751 1.302 2.995 0.534 -0.976 -0.790
H 1.065 0.399 -0.341 -1.050 -0.166 1.013
H -1.392 1.333 0.297 0.379 -0.189 -0.200
H -0.976 -0.774 -1.777 0.193 -2.025 -0.493
H -2.646 0.635 -3.111 0.089 0.457 0.438
H -2.461 1.923 -1.726 -1.079 0.068 0.232
H -0.179 -1.705 1.458 0.565 0.149 -0.269
H 2.586 -1.371 0.106 -0.261 -0.431 0.099
H 2.001 -2.875 1.091 -0.191 1.207 -0.586